## Tautomeric equilibria, computed (gas phase, 298.15 K, ±1.4 kJ/mol)

| tautomer A | tautomer B | ΔH (A to B) (kJ/mol) | ΔG (A to B) (kJ/mol) | B at equilibrium (%) |
| --- | --- | --- | --- | --- |
| CC(Cl)C=C(O)O | CC(Cl)CC(=O)O | -101 | -102 | >99 |